# Bond strengths, calculated (gas phase, 298.15 K, ±1.9 kJ/mol)

## O=C1CCCN1O

| bond | radicals formed | bond dissociation enthalpy (kJ/mol) |
| --- | --- | --- |
| C-H | O=C1C[CH]CN1O + [H] | 415 |
| C-H | O=C1[CH]CCN1O + [H] | 395 |
| C-H | O=C1CC[CH]N1O + [H] | 391 |
| O-H | [O]N1CCCC1=O + [H] | 335 |
| N-O | O=C1CCC[N]1 + [OH] | 292 |

## NC(=O)CC(O)CCl

| bond | radicals formed | bond dissociation enthalpy (kJ/mol) |
| --- | --- | --- |
| N-H | [NH]C(=O)CC(O)CCl + [H] | 476 |
| O-H | NC(=O)CC([O])CCl + [H] | 459 |
| C-N | [NH2] + O=[C]CC(O)CCl | 425 |
| C-H | NC(=O)CC(O)[CH]Cl + [H] | 415 |
| C-O | NC(=O)C[CH]CCl + [OH] | 406 |
| C-H | NC(=O)[CH]C(O)CCl + [H] | 406 |
| C-H | NC(=O)C[C](O)CCl + [H] | 381 |
| C-C | N[C]=O + [CH2]C(O)CCl | 378 |
| C-Cl | [CH2]C(O)CC(N)=O + [Cl] | 361 |
| C-C | NC(=O)C[CH]O + [CH2]Cl | 357 |
| C-C | [CH2]C(N)=O + O[CH]CCl | 357 |

## C#CCCC=NO

| bond | radicals formed | bond dissociation enthalpy (kJ/mol) |
| --- | --- | --- |
| C-H | [C]#CCCC=NO + [H] | 558 |
| C-C | [C]#C + [CH2]CC=NO | 524 |
| C-H | C#CCC[C]=NO + [H] | 435 |
| C-C | C#CC[CH2] + [CH]=NO | 409 |
| C-H | C#C[CH]CC=NO + [H] | 376 |
| C-H | C#CC[CH]C=NO + [H] | 361 |
| O-H | C#CCCC=N[O] + [H] | 354 |
| C-C | C#C[CH2] + [CH2]C=NO | 268 |
| N-O | C#CCCC=[N] + [OH] | 258 |

## O=C=C(O)CCCO

| bond | radicals formed | bond dissociation enthalpy (kJ/mol) |
| --- | --- | --- |
| O-H | [O]CCCC(O)=C=O + [H] | 447 |
| C-H | O=C=C(O)C[CH]CO + [H] | 415 |
| C-O | [CH2]CCC(O)=C=O + [OH] | 405 |
| C-H | O=C=C(O)CC[CH]O + [H] | 402 |
| C-C | [CH2]CC(O)=C=O + [CH2]O | 376 |
| C-O | O=C=[C]CCCO + [OH] | 374 |
| C-C | O=C=[C]O + [CH2]CCO | 364 |
| C-H | O=C=C(O)[CH]CCO + [H] | 322 |
| O-H | [O]C(=C=O)CCCO + [H] | 296 |
| C-C | [CH2]C(O)=C=O + [CH2]CO | 292 |

## CSc1cncc(C)c1

| bond | radicals formed | bond dissociation enthalpy (kJ/mol) |
| --- | --- | --- |
| C-H | CSc1[c]c(C)cnc1 + [H] | 466 |
| C-H | CSc1cn[c]c(C)c1 + [H] | 449 |
| C-H | CSc1[c]ncc(C)c1 + [H] | 445 |
| C-C | CSc1c[c]cnc1 + [CH3] | 434 |
| C-H | [CH2]Sc1cncc(C)c1 + [H] | 394 |
| C-H | [CH2]c1cncc(SC)c1 + [H] | 377 |
| C-S | C[S] + Cc1c[c]cnc1 | 361 |
| C-S | [CH3] + Cc1cncc([S])c1 | 282 |

## CC(C)CC=CCS

| bond | radicals formed | bond dissociation enthalpy (kJ/mol) |
| --- | --- | --- |
| C-H | CC(C)CC=[C]CS + [H] | 462 |
| C-H | CC(C)C[C]=CCS + [H] | 453 |
| C-C | [CH2]C(C)C + [CH]=CCS | 426 |
| C-H | [CH2]C(C)CC=CCS + [H] | 426 |
| C-H | C[C](C)CC=CCS + [H] | 407 |
| C-C | [CH]=CCC(C)C + [CH2]S | 400 |
| C-C | [CH3] + C[CH]CC=CCS | 372 |
| S-H | CC(C)CC=CC[S] + [H] | 366 |
| C-H | CC(C)[CH]C=CCS + [H] | 362 |
| C-H | CC(C)CC=C[CH]S + [H] | 348 |
| C-C | C[CH]C + [CH2]C=CCS | 307 |
| C-S | [CH2]C=CCC(C)C + [SH] | 254 |